A relaxed molecule: computed positions (Å); atoms in the order of the SMILES, hydrogens last

Positions:
C1 1.102 1.945 -0.982
P2 -0.295 2.799 -0.148
C3 0.671 4.009 0.842
C4 -0.659 1.562 1.199
B5 -1.490 0.408 0.572
C6 -0.904 -0.970 0.154
C7 0.419 -1.352 0.433
C8 0.915 -2.584 0.038
C9 0.084 -3.466 -0.657
C10 0.591 -4.742 -1.073
N11 1.001 -5.772 -1.407
C12 -1.235 -3.117 -0.950
C13 -1.715 -1.881 -0.541
H14 1.878 1.648 -0.273
H15 1.538 2.618 -1.719
H16 0.743 1.061 -1.506
H17 1.461 3.522 1.417
H18 1.120 4.742 0.172
H19 0.005 4.537 1.524
H20 0.281 1.276 1.679
H21 -1.269 2.121 1.912
H22 -2.644 0.599 0.333
H23 1.068 -0.674 0.969
H24 1.933 -2.872 0.260
H25 -1.866 -3.810 -1.488
H26 -2.737 -1.607 -0.763

Bonds of each atom but hydrogen, with their lengths:
C1: P2 1.838, H14 1.092, H15 1.089, H16 1.089
P2: C1 1.838, C3 1.838, C4 1.865
C3: P2 1.838, H17 1.092, H18 1.090, H19 1.090
C4: P2 1.865, B5 1.554, H20 1.094, H21 1.092
B5: C4 1.554, C6 1.555, H22 1.194
C6: B5 1.555, C7 1.405, C13 1.404
C7: C6 1.405, C8 1.386, H23 1.081
C8: C7 1.386, C9 1.397, H24 1.081
C9: C8 1.397, C10 1.435, C12 1.395
C10: C9 1.435, N11 1.158
N11: C10 1.158
C12: C9 1.395, C13 1.388, H25 1.081
C13: C6 1.404, C12 1.388, H26 1.081

Triple bond: C10#N11
Aromatic bonds: C6:C7, C6:C13, C7:C8, C8:C9, C9:C12, C12:C13

SMILES: CP(C)CBc1ccc(C#N)cc1